Computed forces (±0.014 nN), one bond to hydrogen stretched or pressed. Atoms in the order of the SMILES, hydrogens last

molecule,bond,relaxed length (pm),length (pm),"force on H, away from its neighbour (nN)",energy above the relaxed shape (zJ)
CO[SiH2]CC(C)=O,C1–H8,109.2,120.1,-4.131,25